Distorted molecules: calculated forces (kJ/mol/Å, ±0.9) and positions (Å); atoms in the order of the SMILES, hydrogens last

C#C[C@](O)(CNC(C)=O)OC:

Energy above the relaxed shape: 840.3 kJ/mol

22
forces, positions
C 172.8 -105.4 -6.4 -0.108 -1.440 3.427
C -43.0 -364.2 919.2 0.026 -1.017 2.240
C 307.7 508.3 -387.0 -0.140 -0.322 1.106
O -669.3 109.2 -362.0 -0.918 0.766 1.235
C 740.3 83.5 8.9 -0.328 -1.254 -0.032
N 515.7 104.6 -461.1 -0.252 -0.763 -1.354
C 1902.1 -861.7 -1006.2 -1.107 0.290 -1.891
C -238.7 -491.8 -306.9 -0.621 0.632 -3.344
O -1779.0 660.0 975.6 -1.981 0.516 -1.351
O 364.1 -54.5 -17.7 1.074 0.412 0.742
C -916.8 -629.2 351.5 1.815 1.388 1.678
H -97.7 219.7 -392.2 0.133 -2.051 4.528
H 249.3 -42.0 452.2 -1.564 0.848 0.179
H -66.3 100.1 -124.1 0.328 -2.140 0.250
H -914.0 -337.3 112.2 -1.205 -1.514 -0.014
H -367.6 61.3 247.8 0.761 -0.880 -1.937
H 66.2 271.6 -35.8 -0.316 1.597 -3.428
H 228.0 114.5 213.2 -1.597 0.390 -4.104
H -176.5 180.2 239.9 0.182 -0.104 -3.953
H 84.5 -18.9 79.1 2.061 0.854 2.554
H -138.1 119.8 106.3 1.104 2.131 1.833
H 776.3 372.2 -606.4 2.405 1.788 1.125

CCc1ccc(OP(=O)(O)O)o1:

Energy above the relaxed shape: 183.1 kJ/mol

21
forces, positions
C -0.9 1.4 -1.1 -1.293 0.152 -3.041
C 0.1 0.9 -0.1 -2.183 -0.023 -1.813
C -0.8 -3.8 2.0 -1.412 -0.290 -0.574
C -5.6 -7.0 -4.4 -1.361 -1.319 0.305
C -2.2 -2.8 -4.0 -0.403 -0.968 1.319
C 18.9 27.3 11.9 0.047 0.250 0.947
O 86.5 -124.6 113.9 0.939 1.126 1.479
P 191.6 1641.8 -1766.5 2.289 0.452 2.205
O -143.6 -1280.0 1383.4 2.194 -0.416 3.141
O -86.9 -38.2 224.6 3.070 0.101 0.786
O -86.0 -227.3 49.3 3.006 1.923 2.454
O 0.0 -5.0 4.9 -0.529 0.692 -0.184
H 0.0 -0.9 -0.1 -1.895 0.368 -3.923
H 0.5 -0.1 0.7 -0.596 0.974 -2.896
H 0.6 -0.5 0.0 -0.716 -0.752 -3.230
H -0.1 0.7 -0.2 -2.792 0.872 -1.671
H -1.1 -1.2 -0.2 -2.869 -0.856 -1.955
H 1.0 2.0 -0.6 -1.944 -2.222 0.249
H -5.4 -2.6 -0.1 -0.093 -1.520 2.187
H 20.8 -13.5 -30.7 3.531 -0.728 0.940
H 12.5 33.5 17.3 2.998 2.067 3.403